# Electron affinities of radicals (computed, isolated molecules, 298.15 K, from a machine-learned potential, ±0.5 kcal/mol)

radical: anion, electron affinity (kcal/mol)
[CH2]C(=O)NCN=CCS: [CH2-]C(=O)NCN=CCS, 46.8
CC(=O)[N]CN=CCS: CC(=O)[N-]CN=CCS, 69.8
CC(=O)NCN=CC[S]: CC(=O)NCN=CC[S-], 60.6
[NH]C(=O)CCCON=O: [NH-]C(=O)CCCON=O, 71.9
NC(=O)[CH]CCON=O: NC(=O)[CH-]CCON=O, 43.6
[CH2]S(=O)(=O)C1CC1=O: [CH2-]S(=O)(=O)C1CC1=O, 59.7
COCC1=CC=N[N]1: COCc1ccn[n-]1, 72.6
CCC(C)[CH]C(N)=O: CCC(C)[CH-]C(N)=O, 34.4
CCC(C)CC([NH])=O: CCC(C)CC([NH-])=O, 66.0
[C]#Cc1ncco1: [C-]#Cc1ncco1, 82.7